Calculated isomers (isolated molecules, 298.15 K)

C13H15NO3 (±0.7 kcal/mol)

isomer	relative enthalpy (kcal/mol)
CCOc1ccc([C@H](O)c2cccc(N)c2)o1	30.2
CC(=O)Oc1cccc(NC(=O)CC2CC2)c1	11.5
COC(=O)c1cccc(NC(=O)CC2CC2)c1	10.6
COC(=O)CC(=O)Nc1cccc(C2CC2)c1	10.4
CC(=O)OCC(=O)Nc1cccc(C2CC2)c1	10.3
COC(=O)C/C=C\c1cccc(NC(C)=O)c1	2.3
COC(=O)c1cccc(/C=C/CNC(C)=O)c1	2.2
CC(=O)Nc1cccc(/C=C/COC(C)=O)c1	0.0

C8H10F3NO (±0.6 kcal/mol)

isomer	relative enthalpy (kcal/mol)
C=C[C@H]1CCN(C(F)(F)F)C(=O)C1	0.6
CC(C)c1ccc(OC(F)(F)F)[nH]1	0.0

C9H15BrO (±0.5 kcal/mol)

isomer	relative enthalpy (kcal/mol)
C=CO[C@H](Br)/C=C/C(C)(C)C	35.3
CC(=O)CCC[C@H](Br)C1CC1	21.4
CC(C)(C)[C@H]1CC[C@@H](Br)C1=O	0.0

C5H5F3N2O2 (±0.5 kcal/mol)

isomer	relative enthalpy (kcal/mol)
COc1cn[nH]c1OC(F)(F)F	42.4
N#CCN(C=O)COC(F)(F)F	15.3
N#CCN[C@H](C(=O)O)C(F)(F)F	8.3
N#C[C@H](CC(N)=O)OC(F)(F)F	3.3
N#CCOC(=O)NCC(F)(F)F	3.0
N#C[C@](N)(CC(=O)O)C(F)(F)F	0.0

C8H11ClS (±0.2 kcal/mol)

isomer	relative enthalpy (kcal/mol)
C=CC[C@H](C=C)S/C=C/Cl	0.1
C=CC[C@H](C=C)S/C=C\Cl	0.0

C11H11NO2 (±0.6 kcal/mol)

isomer	relative enthalpy (kcal/mol)
O=[N+]([O-])/C=C(/c1ccccc1)C1CC1	98.0
NC(=O)C1=C[C@H](Oc2ccccc2)C1	33.8
N#CC[C@H](CC=O)Oc1ccccc1	24.2
NC(=O)CC(=O)/C=C/c1ccccc1	0.0

C11H11BrO (±0.6 kcal/mol)

isomer	relative enthalpy (kcal/mol)
COc1ccc(CC=C=CBr)cc1	41.2
COc1ccc(C=C=CCBr)cc1	35.6
C=C(CO/C=C\Br)c1ccccc1	29.0
C=C(Br)CO/C=C\c1ccccc1	25.7
C=CO[C@H](Br)/C=C/c1ccccc1	23.3
BrC1=CCC[C@H]1Oc1ccccc1	10.4
Cc1ccc([C@H](C=O)/C=C\Br)cc1	9.7
Br[C@H]1CCC=C1Oc1ccccc1	6.9
Cc1ccc(/C=C/[C@H](Br)C=O)cc1	6.2
O=C(/C=C/Br)CCc1ccccc1	5.6
O=C(/C=C/Cc1ccccc1)CBr	4.8
Cc1ccc(/C=C/C(=O)CBr)cc1	0.0

C17H17N5O2 (±0.3 kcal/mol)

isomer	relative enthalpy (kcal/mol)
CCOc1cnn([C@H](O)c2ccccc2/C=N\c2ccccn2)n1	5.3
CCOc1cnn([C@H](O)c2ccccc2/C=N/c2ccccn2)n1	0.0